**Enthalpies of isomers of C12H15NO2 (computed, isolated molecules, 298.15 K, machine-learned potential, ±3 kJ/mol)**

| isomer | enthalpy above the lowest of these (kJ/mol) |
| --- | --- |
| CC(=O)O[C@@H]1CC[C@H]1c1ccc(N)cc1 | 0.0 |
| COC(=O)[C@@H]1CC[C@H]1c1ccc(N)cc1 | 20.0 |
| CC(=O)N[C@@H]1CCC=C[C@@H]1c1ccco1 | 24.2 |
| CC(=O)N[C@@H]1C=CCC[C@H]1c1ccco1 | 25.0 |